Proton affinities of N#Cc1ncsn1 (calculated, isolated molecules, 298.15 K, ±0.019 eV):

| ion formed | atom | proton affinity (eV) |
| --- | --- | --- |
| N#Cc1nsc[nH+]1 | N | 8.294 |
| N#Cc1ncs[nH+]1 | N | 8.032 |
| [NH+]#Cc1ncsn1 | N | 7.946 |